Calculated conformers of O=C[C@@H]1C[C@@]23CC[C@@H]2NCC[C@@H]3CN1 (gas phase, atoms numbered as in the SMILES, hydrogens last, ±0.004 eV):

| conformer | shape | ΔE (eV) |
| --- | --- | --- |
| 1 | O1-C2-C3-C4 136° | 0.000 |
| 2 | O1-C2-C3-C4 -46° | 0.078 |
| 3 | O1-C2-C3-C4 136° | 0.127 |
| 4 | O1-C2-C3-C4 136° | 0.189 |
| 5 | O1-C2-C3-C4 -23° | 0.201 |